# Bond strengths, computed (gas phase, 298.15 K, from a machine-learned potential, ±0.5 kcal/mol)

## COC(=O)CC(C)C(C)C

| bond | radicals formed | bond dissociation enthalpy (kcal/mol) |
| --- | --- | --- |
| C-H | [CH2]C(CC(=O)OC)C(C)C + hydrogen atom ([H]) | 101.5 |
| C-H | [CH2]C(C)C(C)CC(=O)OC + hydrogen atom ([H]) | 101.2 |
| C-O | methoxy radical (C[O]) + CC(C)C(C)C[C]=O | 100.2 |
| C-H | [CH2]OC(=O)CC(C)C(C)C + hydrogen atom ([H]) | 99.3 |
| C-H | COC(=O)C[C](C)C(C)C + hydrogen atom ([H]) | 96.6 |
| C-H | COC(=O)CC(C)[C](C)C + hydrogen atom ([H]) | 96.4 |
| C-H | COC(=O)[CH]C(C)C(C)C + hydrogen atom ([H]) | 93.7 |
| C-C | CO[C]=O + [CH2]C(C)C(C)C | 93.7 |
| C-C | COC(=O)C[CH]C(C)C + methyl radical ([CH3]) | 88.2 |
| C-C | C[CH]C(C)CC(=O)OC + methyl radical ([CH3]) | 87.2 |
| C-O | methyl radical ([CH3]) + CC(C)C(C)CC([O])=O | 87.2 |
| C-C | C[CH]CC(=O)OC + isopropyl radical (C[CH]C) | 85.2 |
| C-C | [CH2]C(=O)OC + C[CH]C(C)C | 83.6 |

## COC(=O)CC(C)C1CC1

| bond | radicals formed | bond dissociation enthalpy (kcal/mol) |
| --- | --- | --- |
| C-H | COC(=O)CC(C)C1[CH]C1 + hydrogen atom ([H]) | 108.8 |
| C-H | COC(=O)CC(C)[C]1CC1 + hydrogen atom ([H]) | 106.5 |
| C-H | [CH2]C(CC(=O)OC)C1CC1 + hydrogen atom ([H]) | 101.9 |
| C-O | methoxy radical (C[O]) + CC(C[C]=O)C1CC1 | 100.3 |
| C-H | [CH2]OC(=O)CC(C)C1CC1 + hydrogen atom ([H]) | 99.3 |
| C-C | C[CH]CC(=O)OC + [CH]1CC1 | 98.2 |
| C-H | COC(=O)C[C](C)C1CC1 + hydrogen atom ([H]) | 96.3 |
| C-H | COC(=O)[CH]C(C)C1CC1 + hydrogen atom ([H]) | 94.8 |
| C-C | CO[C]=O + [CH2]C(C)C1CC1 | 94.5 |
| C-C | COC(=O)C[CH]C1CC1 + methyl radical ([CH3]) | 88.0 |
| C-O | methyl radical ([CH3]) + CC(CC([O])=O)C1CC1 | 87.2 |
| C-C | [CH2]C(=O)OC + C[CH]C1CC1 | 83.7 |

## COC(=O)CC(C)C=O

| bond | radicals formed | bond dissociation enthalpy (kcal/mol) |
| --- | --- | --- |
| C-H | [CH2]C(C=O)CC(=O)OC + hydrogen atom ([H]) | 101.6 |
| C-O | methoxy radical (C[O]) + CC(C=O)C[C]=O | 101.1 |
| C-H | [CH2]OC(=O)CC(C)C=O + hydrogen atom ([H]) | 99.6 |
| C-H | COC(=O)[CH]C(C)C=O + hydrogen atom ([H]) | 96.6 |
| C-C | CO[C]=O + [CH2]C(C)C=O | 94.8 |
| C-H | COC(=O)CC(C)[C]=O + hydrogen atom ([H]) | 90.1 |
| C-H | COC(=O)C[C](C)C=O + hydrogen atom ([H]) | 88.5 |
| C-O | methyl radical ([CH3]) + CC(C=O)CC([O])=O | 88.4 |
| C-C | C[CH]CC(=O)OC + formyl radical ([CH]=O) | 83.1 |
| C-C | COC(=O)C[CH]C=O + methyl radical ([CH3]) | 81.1 |
| C-C | [CH2]C(=O)OC + C[CH]C=O | 76.0 |

## COC(=O)CC(C)N(C)C

| bond | radicals formed | bond dissociation enthalpy (kcal/mol) |
| --- | --- | --- |
| C-H | [CH2]C(CC(=O)OC)N(C)C + hydrogen atom ([H]) | 102.0 |
| C-O | methoxy radical (C[O]) + CC(C[C]=O)N(C)C | 100.7 |
| C-H | [CH2]OC(=O)CC(C)N(C)C + hydrogen atom ([H]) | 99.3 |
| C-H | COC(=O)[CH]C(C)N(C)C + hydrogen atom ([H]) | 94.4 |
| C-C | CO[C]=O + [CH2]C(C)N(C)C | 94.2 |
| C-H | [CH2]N(C)C(C)CC(=O)OC + hydrogen atom ([H]) | 91.6 |
| C-H | COC(=O)C[C](C)N(C)C + hydrogen atom ([H]) | 91.4 |
| C-O | methyl radical ([CH3]) + CC(CC([O])=O)N(C)C | 81.5 |
| C-C | COC(=O)C[CH]N(C)C + methyl radical ([CH3]) | 80.9 |
| C-N | C[CH]CC(=O)OC + C[N]C | 77.9 |
| C-C | [CH2]C(=O)OC + C[CH]N(C)C | 77.6 |
| C-N | C[N]C(C)CC(=O)OC + methyl radical ([CH3]) | 76.5 |

## COC(=O)CC(C)N=[N+]=[N-]

| bond | radicals formed | bond dissociation enthalpy (kcal/mol) |
| --- | --- | --- |
| C-H | [CH2]C(CC(=O)OC)N=[N+]=[N-] + hydrogen atom ([H]) | 103.1 |
| C-O | methoxy radical (C[O]) + CC(C[C]=O)N=[N+]=[N-] | 101.2 |
| C-H | [CH2]OC(=O)CC(C)N=[N+]=[N-] + hydrogen atom ([H]) | 99.7 |
| C-H | COC(=O)[CH]C(C)N=[N+]=[N-] + hydrogen atom ([H]) | 95.7 |
| C-C | CO[C]=O + [CH2]C(C)N=[N+]=[N-] | 94.7 |
| C-H | COC(=O)C[C](C)N=[N+]=[N-] + hydrogen atom ([H]) | 90.2 |
| C-O | methyl radical ([CH3]) + CC(CC([O])=O)N=[N+]=[N-] | 88.8 |
| C-C | COC(=O)C[CH]N=[N+]=[N-] + methyl radical ([CH3]) | 83.5 |
| C-C | [CH2]C(=O)OC + C[CH]N=[N+]=[N-] | 77.4 |
| C-N | C[CH]CC(=O)OC + [N]=[N+]=[N-] | 73.1 |

## COC(=O)CC(C)OC

| bond | radicals formed | bond dissociation enthalpy (kcal/mol) |
| --- | --- | --- |
| C-H | [CH2]C(CC(=O)OC)OC + hydrogen atom ([H]) | 102.2 |
| C-O | methoxy radical (C[O]) + COC(C)C[C]=O | 100.8 |
| C-H | [CH2]OC(=O)CC(C)OC + hydrogen atom ([H]) | 99.5 |
| C-H | [CH2]OC(C)CC(=O)OC + hydrogen atom ([H]) | 95.8 |
| C-C | CO[C]=O + [CH2]C(C)OC | 95.2 |
| C-H | CO[C](C)CC(=O)OC + hydrogen atom ([H]) | 95.2 |
| C-H | COC(=O)[CH]C(C)OC + hydrogen atom ([H]) | 95.2 |
| C-O | methyl radical ([CH3]) + COC(C)CC([O])=O | 87.7 |
| C-C | CO[CH]CC(=O)OC + methyl radical ([CH3]) | 87.1 |
| C-O | C[CH]CC(=O)OC + methoxy radical (C[O]) | 86.6 |
| C-O | COC(=O)CC(C)[O] + methyl radical ([CH3]) | 84.6 |
| C-C | [CH2]C(=O)OC + C[CH]OC | 82.2 |

## COC(=O)CC(C)S

| bond | radicals formed | bond dissociation enthalpy (kcal/mol) |
| --- | --- | --- |
| C-H | [CH2]C(S)CC(=O)OC + hydrogen atom ([H]) | 101.6 |
| C-O | methoxy radical (C[O]) + CC(S)C[C]=O | 101.1 |
| C-H | [CH2]OC(=O)CC(C)S + hydrogen atom ([H]) | 99.6 |
| C-H | COC(=O)C[C](C)S + hydrogen atom ([H]) | 94.0 |
| C-H | COC(=O)[CH]C(C)S + hydrogen atom ([H]) | 93.5 |
| C-C | CO[C]=O + [CH2]C(C)S | 93.5 |
| C-O | methyl radical ([CH3]) + CC(S)CC([O])=O | 88.7 |
| S-H | COC(=O)CC(C)[S] + hydrogen atom ([H]) | 88.5 |
| C-C | COC(=O)C[CH]S + methyl radical ([CH3]) | 85.5 |
| C-C | [CH2]C(=O)OC + C[CH]S | 80.6 |
| C-S | C[CH]CC(=O)OC + sulfanyl radical ([SH]) | 74.8 |

## COC(=O)CC(C)[N+](=O)[O-]

| bond | radicals formed | bond dissociation enthalpy (kcal/mol) |
| --- | --- | --- |
| C-H | [CH2]C(CC(=O)OC)[N+](=O)[O-] + hydrogen atom ([H]) | 102.9 |
| C-O | methoxy radical (C[O]) + CC(C[C]=O)[N+](=O)[O-] | 102.0 |
| C-H | [CH2]OC(=O)CC(C)[N+](=O)[O-] + hydrogen atom ([H]) | 100.0 |
| C-H | COC(=O)[CH]C(C)[N+](=O)[O-] + hydrogen atom ([H]) | 96.7 |
| C-C | CO[C]=O + [CH2]C(C)[N+](=O)[O-] | 94.8 |
| C-H | COC(=O)C[C](C)[N+](=O)[O-] + hydrogen atom ([H]) | 94.8 |
| C-C | COC(=O)C[CH][N+](=O)[O-] + methyl radical ([CH3]) | 90.0 |
| C-O | methyl radical ([CH3]) + CC(CC([O])=O)[N+](=O)[O-] | 89.9 |
| C-C | [CH2]C(=O)OC + C[CH][N+](=O)[O-] | 82.9 |
| C-N | C[CH]CC(=O)OC + O=[N+][O-] | 62.4 |